Reaction enthalpies from bond strengths (computed, isolated molecules, 298.15 K, bond dissociation enthalpies in kJ/mol, ±2 kJ/mol):

C#Cc1ccc(C(=O)OC)nn1 + OO (hydrogen peroxide) → C#Cc1ccc(C(=O)O)nn1 + COO (methyl hydroperoxide): ΔH -24 kJ/mol
  broken: C-O in C#Cc1ccc(C(=O)OC)nn1 424, O-O in OO (hydrogen peroxide) 210
  formed: C-O in C#Cc1ccc(C(=O)O)nn1 474, O-O in COO (methyl hydroperoxide) 184

C#Cc1ccc(C(C)=O)nn1 + [H][H] (hydrogen) → C#Cc1ccc(C=O)nn1 + C (methane): ΔH -20 kJ/mol
  broken: C-C in C#Cc1ccc(C(C)=O)nn1 377, H-H in [H][H] (hydrogen) 435
  formed: C-H in C#Cc1ccc(C=O)nn1 394, C-H in C (methane) 438

C#Cc1ccc(C=C)nn1 + N (ammonia) → C#CN (aminoacetylene) + C=Cc1cccnn1: ΔH 50 kJ/mol
  broken: C-C in C#Cc1ccc(C=C)nn1 562, N-H in N (ammonia) 449
  formed: C-N in C#CN (aminoacetylene) 505, C-H in C=Cc1cccnn1 456

C#Cc1ccc(CC)nn1 + CCl (chloromethane) → C (methane) + C#Cc1ccc(CCCl)nn1: ΔH -20 kJ/mol
  broken: H-C in C#Cc1ccc(CC)nn1 426, C-Cl in CCl (chloromethane) 350
  formed: H-C in C (methane) 438, C-Cl in C#Cc1ccc(CCCl)nn1 358

C#Cc1ccc(S(C)(=O)=O)nn1 + [H][H] (hydrogen) → CS(=O)(=O)c1cccnn1 + C#C (acetylene): ΔH -19 kJ/mol
  broken: C-C in C#Cc1ccc(S(C)(=O)=O)nn1 562, H-H in [H][H] (hydrogen) 435
  formed: C-H in CS(=O)(=O)c1cccnn1 459, C-H in C#C (acetylene) 557